Calculated bond dissociation enthalpies (isolated molecules, 298.15 K, from a machine-learned potential, ±0.5 kcal/mol)

NC(F)C(=O)OCCc1ccccc1

{"bond": "C-H", "radicals_formed": "NC(F)C(=O)OCCc1cc[c]cc1 + hydrogen atom, [H]", "bond_dissociation_enthalpy_kcal_per_mol": 113.0}
{"bond": "C-H", "radicals_formed": "NC(F)C(=O)OCCc1c[c]ccc1 + hydrogen atom, [H]", "bond_dissociation_enthalpy_kcal_per_mol": 112.7}
{"bond": "C-H", "radicals_formed": "NC(F)C(=O)OCCc1[c]cccc1 + hydrogen atom, [H]", "bond_dissociation_enthalpy_kcal_per_mol": 112.6}
{"bond": "N-H", "radicals_formed": "[NH]C(F)C(=O)OCCc1ccccc1 + hydrogen atom, [H]", "bond_dissociation_enthalpy_kcal_per_mol": 106.3}
{"bond": "C-C", "radicals_formed": "[CH2]COC(=O)C(N)F + phenyl radical, [c]1ccccc1", "bond_dissociation_enthalpy_kcal_per_mol": 104.1}
{"bond": "C-H", "radicals_formed": "NC(F)C(=O)O[CH]Cc1ccccc1 + hydrogen atom, [H]", "bond_dissociation_enthalpy_kcal_per_mol": 101.3}
{"bond": "C-O", "radicals_formed": "NC(F)[C]=O + [O]CCc1ccccc1", "bond_dissociation_enthalpy_kcal_per_mol": 101.0}
{"bond": "C-F", "radicals_formed": "N[CH]C(=O)OCCc1ccccc1 + fluorine atom, [F]", "bond_dissociation_enthalpy_kcal_per_mol": 98.0}
{"bond": "C-O", "radicals_formed": "NC(F)C([O])=O + [CH2]Cc1ccccc1", "bond_dissociation_enthalpy_kcal_per_mol": 93.4}
{"bond": "C-C", "radicals_formed": "N[CH]F + O=[C]OCCc1ccccc1", "bond_dissociation_enthalpy_kcal_per_mol": 90.0}
{"bond": "C-H", "radicals_formed": "NC(F)C(=O)OC[CH]c1ccccc1 + hydrogen atom, [H]", "bond_dissociation_enthalpy_kcal_per_mol": 89.9}
{"bond": "C-N", "radicals_formed": "amino radical, [NH2] + O=C([CH]F)OCCc1ccccc1", "bond_dissociation_enthalpy_kcal_per_mol": 88.9}
{"bond": "C-H", "radicals_formed": "N[C](F)C(=O)OCCc1ccccc1 + hydrogen atom, [H]", "bond_dissociation_enthalpy_kcal_per_mol": 88.8}
{"bond": "C-C", "radicals_formed": "[CH2]OC(=O)C(N)F + benzyl radical, [CH2]c1ccccc1", "bond_dissociation_enthalpy_kcal_per_mol": 78.7}

N#CCCCCCl

{"bond": "C-C", "radicals_formed": "[C]#N + [CH2]CCCCl", "bond_dissociation_enthalpy_kcal_per_mol": 121.3}
{"bond": "C-H", "radicals_formed": "N#CC[CH]CCCl + hydrogen atom, [H]", "bond_dissociation_enthalpy_kcal_per_mol": 100.5}
{"bond": "C-H", "radicals_formed": "N#CCC[CH]CCl + hydrogen atom, [H]", "bond_dissociation_enthalpy_kcal_per_mol": 98.9}
{"bond": "C-H", "radicals_formed": "N#CCCC[CH]Cl + hydrogen atom, [H]", "bond_dissociation_enthalpy_kcal_per_mol": 97.2}
{"bond": "C-H", "radicals_formed": "N#C[CH]CCCCl + hydrogen atom, [H]", "bond_dissociation_enthalpy_kcal_per_mol": 92.8}
{"bond": "C-C", "radicals_formed": "[CH2]CC#N + [CH2]CCl", "bond_dissociation_enthalpy_kcal_per_mol": 90.8}
{"bond": "C-C", "radicals_formed": "[CH2]CCC#N + [CH2]Cl", "bond_dissociation_enthalpy_kcal_per_mol": 89.1}
{"bond": "C-Cl", "radicals_formed": "[CH2]CCCC#N + chlorine atom, [Cl]", "bond_dissociation_enthalpy_kcal_per_mol": 85.0}
{"bond": "C-C", "radicals_formed": "[CH2]C#N + [CH2]CCCl", "bond_dissociation_enthalpy_kcal_per_mol": 83.9}

c1ccc(C2COC(c3ccccc3)C2)cc1

{"bond": "C-H", "radicals_formed": "[c]1ccc(C2COC(c3ccccc3)C2)cc1 + hydrogen atom, [H]", "bond_dissociation_enthalpy_kcal_per_mol": 112.9}
{"bond": "C-H", "radicals_formed": "[c]1ccc(C2CC(c3ccccc3)CO2)cc1 + hydrogen atom, [H]", "bond_dissociation_enthalpy_kcal_per_mol": 112.9}
{"bond": "C-H", "radicals_formed": "[c]1cccc(C2COC(c3ccccc3)C2)c1 + hydrogen atom, [H]", "bond_dissociation_enthalpy_kcal_per_mol": 112.5}
{"bond": "C-H", "radicals_formed": "[c]1cccc(C2CC(c3ccccc3)CO2)c1 + hydrogen atom, [H]", "bond_dissociation_enthalpy_kcal_per_mol": 112.4}
{"bond": "C-H", "radicals_formed": "[c]1ccccc1C1CC(c2ccccc2)CO1 + hydrogen atom, [H]", "bond_dissociation_enthalpy_kcal_per_mol": 112.3}
{"bond": "C-H", "radicals_formed": "[c]1ccccc1C1COC(c2ccccc2)C1 + hydrogen atom, [H]", "bond_dissociation_enthalpy_kcal_per_mol": 112.0}
{"bond": "C-C", "radicals_formed": "phenyl radical, [c]1ccccc1 + [CH]1COC(c2ccccc2)C1", "bond_dissociation_enthalpy_kcal_per_mol": 100.9}
{"bond": "C-H", "radicals_formed": "[CH]1C(c2ccccc2)COC1c1ccccc1 + hydrogen atom, [H]", "bond_dissociation_enthalpy_kcal_per_mol": 98.9}
{"bond": "C-C", "radicals_formed": "[CH]1CC(c2ccccc2)CO1 + phenyl radical, [c]1ccccc1", "bond_dissociation_enthalpy_kcal_per_mol": 98.4}
{"bond": "C-H", "radicals_formed": "[CH]1OC(c2ccccc2)CC1c1ccccc1 + hydrogen atom, [H]", "bond_dissociation_enthalpy_kcal_per_mol": 93.4}
{"bond": "C-H", "radicals_formed": "c1ccc([C]2COC(c3ccccc3)C2)cc1 + hydrogen atom, [H]", "bond_dissociation_enthalpy_kcal_per_mol": 85.2}
{"bond": "C-H", "radicals_formed": "c1ccc([C]2CC(c3ccccc3)CO2)cc1 + hydrogen atom, [H]", "bond_dissociation_enthalpy_kcal_per_mol": 80.7}

C=CC(N)OC(C)=O

{"bond": "C-H", "radicals_formed": "[CH]=CC(N)OC(C)=O + hydrogen atom, [H]", "bond_dissociation_enthalpy_kcal_per_mol": 112.1}
{"bond": "C-H", "radicals_formed": "C=[C]C(N)OC(C)=O + hydrogen atom, [H]", "bond_dissociation_enthalpy_kcal_per_mol": 111.2}
{"bond": "N-H", "radicals_formed": "C=CC([NH])OC(C)=O + hydrogen atom, [H]", "bond_dissociation_enthalpy_kcal_per_mol": 105.6}
{"bond": "C-O", "radicals_formed": "C=CC(N)[O] + acetyl radical, C[C]=O", "bond_dissociation_enthalpy_kcal_per_mol": 101.3}
{"bond": "C-H", "radicals_formed": "[CH2]C(=O)OC(N)C=C + hydrogen atom, [H]", "bond_dissociation_enthalpy_kcal_per_mol": 100.0}
{"bond": "C-C", "radicals_formed": "vinyl radical, [CH]=C + CC(=O)O[CH]N", "bond_dissociation_enthalpy_kcal_per_mol": 99.3}
{"bond": "C-C", "radicals_formed": "C=CC(N)O[C]=O + methyl radical, [CH3]", "bond_dissociation_enthalpy_kcal_per_mol": 92.9}
{"bond": "C-H", "radicals_formed": "C=C[C](N)OC(C)=O + hydrogen atom, [H]", "bond_dissociation_enthalpy_kcal_per_mol": 84.3}
{"bond": "C-N", "radicals_formed": "C=C[CH]OC(C)=O + amino radical, [NH2]", "bond_dissociation_enthalpy_kcal_per_mol": 77.1}
{"bond": "C-O", "radicals_formed": "C=C[CH]N + CC([O])=O", "bond_dissociation_enthalpy_kcal_per_mol": 73.7}

C[Si](C)(C)C(F)Cl

{"bond": "C-F", "radicals_formed": "C[Si](C)(C)[CH]Cl + fluorine atom, [F]", "bond_dissociation_enthalpy_kcal_per_mol": 104.1}
{"bond": "C-H", "radicals_formed": "[CH2][Si](C)(C)C(F)Cl + hydrogen atom, [H]", "bond_dissociation_enthalpy_kcal_per_mol": 101.3}
{"bond": "C-Si", "radicals_formed": "methyl radical, [CH3] + C[Si](C)C(F)Cl", "bond_dissociation_enthalpy_kcal_per_mol": 93.3}
{"bond": "C-H", "radicals_formed": "C[Si](C)(C)[C](F)Cl + hydrogen atom, [H]", "bond_dissociation_enthalpy_kcal_per_mol": 92.0}
{"bond": "C-Si", "radicals_formed": "C[Si](C)C + F[CH]Cl", "bond_dissociation_enthalpy_kcal_per_mol": 87.8}
{"bond": "C-Cl", "radicals_formed": "C[Si](C)(C)[CH]F + chlorine atom, [Cl]", "bond_dissociation_enthalpy_kcal_per_mol": 81.1}